Calculated positions (Å) and forces (eV/Å, ±0.009), distorted molecules. Atoms in the order of the SMILES, hydrogens last

## N#CCC[C@@H](CC=O)[N+](=O)[O-]

Energy above the relaxed shape: 3.700 eV

19
positions, forces
N -2.551 1.784 1.151 4.239 -3.403 1.988
C -1.680 1.033 1.559 -5.523 4.033 -2.633
C -0.776 0.010 1.943 5.733 4.362 -2.209
C -0.481 -1.029 0.926 0.798 -0.329 0.327
C 0.298 -0.580 -0.255 1.648 -3.717 -4.560
C -0.352 0.351 -1.248 3.016 4.190 1.786
C 0.481 0.624 -2.497 5.255 -7.874 0.158
O 1.554 -0.229 -2.832 -5.958 5.192 2.048
N 1.821 -0.247 0.053 -5.156 -5.578 1.360
O 2.430 -1.240 0.477 0.724 1.582 -0.696
O 1.958 0.889 0.168 3.202 5.419 0.508
H -0.995 -0.300 2.853 -0.965 -1.761 4.096
H 0.343 0.718 2.098 -2.983 -2.073 -0.110
H 0.091 -1.862 1.353 -0.531 0.138 0.135
H -1.439 -1.319 0.575 -0.730 -1.005 -0.569
H 0.560 -1.493 -0.927 -0.891 0.891 1.358
H -1.398 0.219 -1.394 -0.686 -0.290 -0.291
H -0.231 1.405 -0.699 -0.757 -1.555 -1.160
H 0.149 1.302 -3.194 -0.436 1.776 -1.536

## Nc1ccc([C@@H](O)/C=C\c2ccco2)cc1

Energy above the relaxed shape: 0.442 eV

29
positions, forces
N -2.198 0.479 -4.176 2.448 0.596 0.285
C -1.246 0.386 -3.107 -0.298 1.152 -1.781
C -1.343 -0.597 -2.166 -0.710 -1.215 0.964
C -0.404 -0.695 -1.132 -0.002 0.146 -0.918
C 0.675 0.160 -1.070 -0.331 0.560 -1.074
C 1.685 0.038 0.000 1.657 2.637 0.111
O 3.051 0.270 -0.488 -0.898 -0.146 0.284
C 1.498 1.177 1.015 -1.516 -3.240 1.260
C 0.830 1.048 2.193 0.505 0.133 -1.102
C 0.196 -0.085 2.795 -0.514 -1.086 0.530
C -0.424 -0.214 4.014 -0.078 0.284 0.254
C -0.881 -1.576 4.127 0.302 0.636 0.177
C -0.495 -2.168 2.974 -0.637 -1.322 0.179
O 0.133 -1.314 2.165 0.586 0.741 -0.736
C 0.764 1.160 -2.061 0.367 0.043 0.029
C -0.136 1.276 -3.083 -1.755 -1.468 0.631
H -3.068 0.121 -3.949 -1.783 -0.753 0.475
H -2.281 1.392 -4.598 0.124 -0.075 0.161
H -2.170 -1.338 -2.186 0.574 0.676 -0.107
H -0.483 -1.488 -0.434 -0.141 -0.556 0.636
H 1.633 -0.918 0.428 -0.112 -1.133 0.837
H 3.168 -0.287 -1.257 0.042 -0.150 -0.195
H 1.843 2.112 0.760 0.841 1.808 -0.744
H 0.700 1.923 2.792 0.059 0.470 0.254
H -0.537 0.595 4.741 0.052 -0.470 -0.349
H -1.372 -2.052 4.960 -0.027 0.113 -0.109
H -0.652 -3.193 2.610 0.256 0.800 0.146
H 1.560 1.870 -2.097 0.642 0.165 0.442
H -0.107 2.038 -3.817 0.350 0.658 -0.542